## Proton affinities (computed, isolated molecules, 298.15 K, machine-learned potential, ±2 kJ/mol)

### CC(C)C1CCCCC1S(C)(=O)=O

| ion formed | atom | proton affinity (kJ/mol) |
| --- | --- | --- |
| CC(C)C1CCCCC1S(C)(=O)=[OH+] | O | 836.8 |

### CC1CCCCC1C#N

| ion formed | atom | proton affinity (kJ/mol) |
| --- | --- | --- |
| CC1CCCCC1C#[NH+] | N | 818.9 |

### CC1CCCCC1C(=O)O

| ion formed | atom | proton affinity (kJ/mol) |
| --- | --- | --- |
| CC1CCCCC1C(O)=[OH+] | O | 826.8 |

### CC1CCCCC1CN

| ion formed | atom | proton affinity (kJ/mol) |
| --- | --- | --- |
| CC1CCCCC1C[NH3+] | N | 935.6 |

### CC1CCCCC1CO

| ion formed | atom | proton affinity (kJ/mol) |
| --- | --- | --- |
| CC1CCCCC1C[OH2+] | O | 807.9 |

### CC1CCCCC1N

| ion formed | atom | proton affinity (kJ/mol) |
| --- | --- | --- |
| CC1CCCCC1[NH3+] | N | 938.6 |

### CC1CCCCC1N(C)C

| ion formed | atom | proton affinity (kJ/mol) |
| --- | --- | --- |
| CC1CCCCC1[NH+](C)C | N | 983.8 |